Computed forces (±0.009 eV/Å), one bond to hydrogen stretched or pressed. Atoms in the order of the SMILES, hydrogens last

| molecule | bond | relaxed length (Å) | length (Å) | force on H, away from its neighbour (eV/Å) | energy above the relaxed shape (eV) |
| --- | --- | --- | --- | --- | --- |
| CN(C)[SiH2]OCCC#N | C7–H20 | 1.09 | 1.20 | -2.64 | 0.16 |